Bond dissociation enthalpies, calculated (isolated molecules, 298.15 K, from a machine-learned potential, ±2 kJ/mol):

**COC(=O)C(C)CS**

{"bond": "C-H", "radicals_formed": "[CH2]C(CS)C(=O)OC + hydrogen atom ([H])", "bond_dissociation_enthalpy_kj_per_mol": 427}
{"bond": "C-O", "radicals_formed": "methoxy radical (C[O]) + CC([C]=O)CS", "bond_dissociation_enthalpy_kj_per_mol": 423}
{"bond": "C-H", "radicals_formed": "[CH2]OC(=O)C(C)CS + hydrogen atom ([H])", "bond_dissociation_enthalpy_kj_per_mol": 417}
{"bond": "C-H", "radicals_formed": "COC(=O)C(C)[CH]S + hydrogen atom ([H])", "bond_dissociation_enthalpy_kj_per_mol": 402}
{"bond": "C-C", "radicals_formed": "CO[C]=O + C[CH]CS", "bond_dissociation_enthalpy_kj_per_mol": 384}
{"bond": "C-H", "radicals_formed": "COC(=O)[C](C)CS + hydrogen atom ([H])", "bond_dissociation_enthalpy_kj_per_mol": 377}
{"bond": "C-O", "radicals_formed": "methyl radical ([CH3]) + CC(CS)C([O])=O", "bond_dissociation_enthalpy_kj_per_mol": 370}
{"bond": "S-H", "radicals_formed": "COC(=O)C(C)C[S] + hydrogen atom ([H])", "bond_dissociation_enthalpy_kj_per_mol": 368}
{"bond": "C-C", "radicals_formed": "COC(=O)[CH]CS + methyl radical ([CH3])", "bond_dissociation_enthalpy_kj_per_mol": 347}
{"bond": "C-C", "radicals_formed": "C[CH]C(=O)OC + [CH2]S", "bond_dissociation_enthalpy_kj_per_mol": 322}
{"bond": "C-S", "radicals_formed": "[CH2]C(C)C(=O)OC + sulfanyl radical ([SH])", "bond_dissociation_enthalpy_kj_per_mol": 319}

**Oc1nc(Cc2ccccc2)cs1**

{"bond": "C-H", "radicals_formed": "Oc1nc(Cc2ccccc2)[c]s1 + hydrogen atom ([H])", "bond_dissociation_enthalpy_kj_per_mol": 497}
{"bond": "C-H", "radicals_formed": "Oc1nc(Cc2cc[c]cc2)cs1 + hydrogen atom ([H])", "bond_dissociation_enthalpy_kj_per_mol": 472}
{"bond": "C-H", "radicals_formed": "Oc1nc(Cc2[c]cccc2)cs1 + hydrogen atom ([H])", "bond_dissociation_enthalpy_kj_per_mol": 471}
{"bond": "C-H", "radicals_formed": "Oc1nc(Cc2c[c]ccc2)cs1 + hydrogen atom ([H])", "bond_dissociation_enthalpy_kj_per_mol": 471}
{"bond": "C-O", "radicals_formed": "hydroxyl radical ([OH]) + [c]1nc(Cc2ccccc2)cs1", "bond_dissociation_enthalpy_kj_per_mol": 469}
{"bond": "C-C", "radicals_formed": "Oc1n[c]cs1 + benzyl radical ([CH2]c1ccccc1)", "bond_dissociation_enthalpy_kj_per_mol": 394}
{"bond": "C-C", "radicals_formed": "[CH2]c1csc(O)n1 + phenyl radical ([c]1ccccc1)", "bond_dissociation_enthalpy_kj_per_mol": 376}
{"bond": "C-H", "radicals_formed": "Oc1nc([CH]c2ccccc2)cs1 + hydrogen atom ([H])", "bond_dissociation_enthalpy_kj_per_mol": 336}
{"bond": "O-H", "radicals_formed": "[O]c1nc(Cc2ccccc2)cs1 + hydrogen atom ([H])", "bond_dissociation_enthalpy_kj_per_mol": 326}